Calculated geometry (isolated molecules, Å, at the energy minimum):

27
C12H11F3S
C -0.544 -1.316 -0.391
C -0.206 -0.886 0.901
H 1.427 2.848 1.655
F -1.253 -5.415 -0.815
F -1.743 -5.608 1.275
H 1.385 5.201 -3.565
F -3.149 -4.715 -0.088
H -0.140 -1.459 2.966
H 2.752 4.653 -2.578
S 0.628 3.763 -1.856
H 1.665 4.677 0.125
H 0.606 0.628 2.215
C -1.250 -3.448 0.472
H -1.062 -3.718 2.590
C -1.061 -2.581 -0.604
C -0.400 -1.773 1.963
C 0.526 1.429 0.285
C 1.088 2.712 0.635
C -0.920 -3.045 1.757
H 0.258 1.281 -0.755
H 1.663 5.932 -1.978
C 1.219 3.750 -0.214
C 0.340 0.441 1.180
H -1.314 -2.902 -1.604
H -0.397 -0.661 -1.237
C -1.845 -4.799 0.217
C 1.727 5.010 -2.552
SMILES: CS/C=C\C=C\c1ccc(C(F)(F)F)cc1

19
C7H7NO3S
H -0.829 -1.866 -2.143
H 1.327 -1.322 -2.411
C 1.418 -0.848 -1.419
C 0.114 -0.485 -0.814
C -1.358 0.599 0.768
C -0.983 -1.179 -1.321
H 2.738 -0.041 0.956
H 2.001 0.246 2.475
C -2.254 -1.015 -0.781
C -2.438 -0.130 0.269
C -0.087 0.428 0.238
O 0.569 2.311 1.868
H -3.420 0.015 0.695
S 1.184 1.523 0.851
N 2.309 0.622 1.591
H -1.495 1.322 1.558
O 1.788 2.113 -0.293
O 2.506 -0.723 -0.905
H -3.089 -1.570 -1.183
SMILES: NS(=O)(=O)c1ccccc1C=O